**Calculated vibrations (isolated molecules, harmonic)**

**CC(=O)[C@@H]1CCC[C@H]1C(C)=O, C9H14O2**

Harmonic vibrations (cm^-1): 10, 36, 60, 101, 126, 147, 162, 210, 294, 313, 324, 408, 521, 550, 578, 594, 610, 656, 789, 852, 891, 914, 931, 940, 959, 980, 992, 1013, 1029, 1053, 1112, 1132, 1161, 1193, 1203, 1211, 1259, 1274, 1309, 1323, 1335, 1356, 1362, 1389, 1397, 1417, 1474, 1474, 1486, 1486, 1495, 1496, 1514, 1763, 1768, 3028, 3044, 3045, 3050, 3051, 3052, 3088, 3098, 3106, 3113, 3116, 3116, 3163, 3164
Zero-point energy: 135.3 kcal/mol
Entropy at 298.15 K (vibrations below 60 cm^-1 counted as 60): 453.6 J/(mol K)
Rotational constants (GHz): 1.516, 0.839, 0.690

**C#CC/C=C\S[C@@H](Br)C=C, C8H9BrS**

Harmonic vibrations (cm^-1): 18, 35, 55, 85, 116, 138, 169, 237, 256, 313, 324, 360, 393, 508, 558, 590, 646, 658, 684, 708, 768, 820, 932, 949, 961, 968, 977, 1009, 1048, 1152, 1181, 1211, 1241, 1257, 1317, 1318, 1380, 1458, 1471, 1662, 1685, 2180, 3033, 3078, 3127, 3151, 3166, 3177, 3184, 3247, 3465
Zero-point energy: 89.2 kcal/mol
Entropy at 298.15 K (vibrations below 60 cm^-1 counted as 60): 470.5 J/(mol K)
Rotational constants (GHz): 1.471, 0.334, 0.293

**C/N=C(/CN)OC, C4H10N2O**

Harmonic vibrations (cm^-1): 32, 83, 115, 172, 204, 216, 246, 254, 362, 520, 584, 620, 787, 920, 965, 1071, 1089, 1111, 1153, 1177, 1184, 1198, 1200, 1264, 1398, 1409, 1443, 1480, 1487, 1495, 1511, 1515, 1516, 1684, 1746, 3026, 3039, 3048, 3082, 3088, 3118, 3134, 3158, 3504, 3572
Zero-point energy: 92.9 kcal/mol
Entropy at 298.15 K (vibrations below 60 cm^-1 counted as 60): 388.2 J/(mol K)
Rotational constants (GHz): 2.816, 2.513, 1.371